**Conformers (computed, gas phase, atoms numbered as in the SMILES, hydrogens last, ±0.1 kcal/mol)**

**C[C@H](c1ncccn1)N1CC[C@@H](CN)S1**

conformer: shape, ΔE (kcal/mol)
1: C1-C2-C3-N4 130°; C1-C2-N9-C10 75°; C11-C12-C13-N14 59°; C12-C13-N14-H30 50°, 0.00
2: C1-C2-C3-N4 -65°; C1-C2-N9-C10 51°; C11-C12-C13-N14 170°; C12-C13-N14-H30 62°, 1.04
3: C1-C2-C3-N4 -53°; C1-C2-N9-C10 180°; C11-C12-C13-N14 173°; C12-C13-N14-H30 -60°, 1.59
4: C1-C2-C3-N4 -54°; C1-C2-N9-C10 -179°; C11-C12-C13-N14 53°; C12-C13-N14-H30 -177°, 1.59
5: C1-C2-C3-N4 -53°; C1-C2-N9-C10 -179°; C11-C12-C13-N14 -69°; C12-C13-N14-H30 -72°, 2.10

**O=C(O)[C@H]1CNC1=O**

1: O1-C2-O3-H9 -3°; O1-C2-C4-C5 -14°, 0.00
2: O1-C2-O3-H9 -171°; O1-C2-C4-C5 41°; hydrogen bond O3-H···O8 2.09 Å, 0.84
3: O1-C2-O3-H9 2°; O1-C2-C4-C5 143°, 1.07

**CP(C)C(=O)/C=C\[C@H](O)c1cccs1**

1: C1-P2-C4-O5 125°; P2-C4-C6-C7 141°; C6-C7-C8-O9 65°; C7-C8-O9-H24 -53°; C7-C8-C10-C11 118°; hydrogen bond O9-H···O5 1.85 Å, 0.00
2: C1-P2-C4-O5 124°; P2-C4-C6-C7 167°; C6-C7-C8-O9 -146°; C7-C8-O9-H24 -173°; C7-C8-C10-C11 -101°, 0.63
3: C1-P2-C4-O5 -22°; P2-C4-C6-C7 -139°; C6-C7-C8-O9 -172°; C7-C8-O9-H24 -176°; C7-C8-C10-C11 -111°, 0.65
4: C1-P2-C4-O5 -17°; P2-C4-C6-C7 180°; C6-C7-C8-O9 -155°; C7-C8-O9-H24 -175°; C7-C8-C10-C11 -104°, 0.93
5: C1-P2-C4-O5 -20°; P2-C4-C6-C7 -164°; C6-C7-C8-O9 -162°; C7-C8-O9-H24 -175°; C7-C8-C10-C11 -108°, 0.98

**N#CC[C@H]1CCC=C[C@H]1O**

1: C2-C3-C4-C5 63°; C8-C9-O10-H21 36°, 0.00
2: C2-C3-C4-C5 63°; C8-C9-O10-H21 -31°, 0.60
3: C2-C3-C4-C5 55°; C8-C9-O10-H21 -62°, 1.09
4: C2-C3-C4-C5 58°; C8-C9-O10-H21 -164°, 1.22
5: C2-C3-C4-C5 -46°; C8-C9-O10-H21 54°, 1.43

**N#CC[C@H]1CCC=C[C@@H]1O**

1: C2-C3-C4-C5 65°; C8-C9-O10-H21 -51°, 0.00
2: C2-C3-C4-C5 -57°; C8-C9-O10-H21 -49°, 0.26
3: C2-C3-C4-C5 55°; C8-C9-O10-H21 -37°, 1.27
4: C2-C3-C4-C5 -176°; C8-C9-O10-H21 171°, 1.47
5: C2-C3-C4-C5 172°; C8-C9-O10-H21 -38°, 2.02

**O=C(O)C=C=CCC1CCC1**

1: O1-C2-O3-H12 0°; O1-C2-C4-C5 179°; C5-C6-C7-C8 -109°; C6-C7-C8-C9 67°, 0.00
2: O1-C2-O3-H12 0°; O1-C2-C4-C5 -179°; C5-C6-C7-C8 116°; C6-C7-C8-C9 65°, 0.32
3: O1-C2-O3-H12 0°; O1-C2-C4-C5 180°; C5-C6-C7-C8 -113°; C6-C7-C8-C9 69°, 0.32
4: O1-C2-O3-H12 0°; O1-C2-C4-C5 179°; C5-C6-C7-C8 -114°; C6-C7-C8-C9 72°, 0.41
5: O1-C2-O3-H12 0°; O1-C2-C4-C5 -3°; C5-C6-C7-C8 -112°; C6-C7-C8-C9 170°, 0.55